# Reaction enthalpies from bond strengths (calculated, isolated molecules, 298.15 K, bond dissociation enthalpies in kJ/mol, from a machine-learned potential, ±2 kJ/mol)

COCC(CC(C)C)C(=O)O + water, O -> COCC(CO)C(=O)O + propane, CCC; broken C-C in COCC(CC(C)C)C(=O)O 367, O-H in water, O 496; formed C-O in COCC(CO)C(=O)O 404, C-H in propane, CCC 412; ΔH 863 - 816 = 47 kJ/mol

FC(=Cc1ccccc1)C1CC1 + water, O -> phenol, Oc1ccccc1 + C=C(F)C1CC1; broken C-C in FC(=Cc1ccccc1)C1CC1 499, O-H in water, O 496; formed C-O in phenol, Oc1ccccc1 466, C-H in C=C(F)C1CC1 482; ΔH 995 - 948 = 47 kJ/mol